## Bond lengths and angles of COc1ccccc1/N=C(\c1ccncc1)C(C)(C)C, computed (gas phase, atoms numbered as in the SMILES, hydrogens last)

{"bond": "C1-O2", "length_angstrom": 1.413}
{"bond": "O2-C3", "length_angstrom": 1.362}
{"bond": "C3:C4", "length_angstrom": 1.391}
{"bond": "C4:C5", "length_angstrom": 1.394}
{"bond": "C5:C6", "length_angstrom": 1.386}
{"bond": "C6:C7", "length_angstrom": 1.392}
{"bond": "C7:C8", "length_angstrom": 1.388}
{"bond": "C8-N9", "length_angstrom": 1.413}
{"bond": "N9=C10", "length_angstrom": 1.276}
{"bond": "C10-C11", "length_angstrom": 1.497}
{"bond": "C11:C12", "length_angstrom": 1.393}
{"bond": "C12:C13", "length_angstrom": 1.389}
{"bond": "C13:N14", "length_angstrom": 1.335}
{"bond": "N14:C15", "length_angstrom": 1.335}
{"bond": "C15:C16", "length_angstrom": 1.390}
{"bond": "C10-C17", "length_angstrom": 1.521}
{"bond": "C17-C18", "length_angstrom": 1.533}
{"bond": "C17-C19", "length_angstrom": 1.524}
{"bond": "C17-C20", "length_angstrom": 1.533}
{"bond": "C8:C3", "length_angstrom": 1.404}
{"bond": "C16:C11", "length_angstrom": 1.393}
{"bond": "C1-H21", "length_angstrom": 1.086}
{"bond": "C1-H22", "length_angstrom": 1.091}
{"bond": "C1-H23", "length_angstrom": 1.092}
{"bond": "C4-H24", "length_angstrom": 1.079}
{"bond": "C5-H25", "length_angstrom": 1.080}
{"bond": "C6-H26", "length_angstrom": 1.080}
{"bond": "C7-H27", "length_angstrom": 1.082}
{"bond": "C12-H28", "length_angstrom": 1.081}
{"bond": "C13-H29", "length_angstrom": 1.082}
{"bond": "C15-H30", "length_angstrom": 1.083}
{"bond": "C16-H31", "length_angstrom": 1.080}
{"bond": "C18-H32", "length_angstrom": 1.089}
{"bond": "C18-H33", "length_angstrom": 1.091}
{"bond": "C18-H34", "length_angstrom": 1.090}
{"bond": "C19-H35", "length_angstrom": 1.088}
{"bond": "C19-H36", "length_angstrom": 1.091}
{"bond": "C19-H37", "length_angstrom": 1.088}
{"bond": "C20-H38", "length_angstrom": 1.090}
{"bond": "C20-H39", "length_angstrom": 1.091}
{"bond": "C20-H40", "length_angstrom": 1.090}

{"angle": "C1-O2-C3", "value_degrees": 116.7}
{"angle": "O2-C3-C4", "value_degrees": 124.4}
{"angle": "O2-C3-C8", "value_degrees": 115.8}
{"angle": "C4-C3-C8", "value_degrees": 119.8}
{"angle": "C3-C4-C5", "value_degrees": 120.1}
{"angle": "C4-C5-C6", "value_degrees": 120.3}
{"angle": "C5-C6-C7", "value_degrees": 119.5}
{"angle": "C6-C7-C8", "value_degrees": 120.9}
{"angle": "C7-C8-N9", "value_degrees": 119.6}
{"angle": "C7-C8-C3", "value_degrees": 119.3}
{"angle": "N9-C8-C3", "value_degrees": 120.9}
{"angle": "C8-N9-C10", "value_degrees": 119.7}
{"angle": "N9-C10-C11", "value_degrees": 122.2}
{"angle": "N9-C10-C17", "value_degrees": 119.4}